Calculated reaction enthalpies from bond strengths (isolated molecules, 298.15 K, bond dissociation enthalpies in kJ/mol, ±1.8 kJ/mol):

NCC(O)O + hydrogen peroxide, OO → NCC(O)(O)O + water, O: ΔH -320.7 kJ/mol
  broken: C-H in NCC(O)O 401.0, O-O in hydrogen peroxide, OO 209.5
  formed: C-O in NCC(O)(O)O 434.8, H-O in water, O 496.4